## Calculated bond lengths and angles of O/N=C/[C@H]1CC[C@H]2S[C@H]2[C@H]1/N=C\c1ccccc1[C@@H](O)Br (gas phase, atoms numbered as in the SMILES, hydrogens last)

bond: length (Å)
- O1-N2: 1.422
- N2=C3: 1.274
- C3-C4: 1.493
- C4-C5: 1.527
- C5-C6: 1.524
- C6-C7: 1.512
- C7-S8: 1.814
- S8-C9: 1.817
- C9-C10: 1.528
- C10-N11: 1.461
- N11=C12: 1.274
- C12-C13: 1.493
- C13:C14: 1.394
- C14:C15: 1.390
- C15:C16: 1.392
- C16:C17: 1.388
- C17:C18: 1.392
- C18-C19: 1.493
- C19-O20: 1.369
- C19-Br21: 2.013
- C10-C4: 1.540
- C18:C13: 1.398
- C9-C7: 1.489
- O1-H22: 0.961
- C3-H23: 1.088
- C4-H24: 1.094
- C5-H25: 1.090
- C5-H26: 1.090
- C6-H27: 1.090
- C6-H28: 1.095
- C7-H29: 1.083
- C9-H30: 1.083
- C10-H31: 1.095
- C12-H32: 1.089
- C14-H33: 1.082
- C15-H34: 1.081
- C16-H35: 1.081
- C17-H36: 1.080
- C19-H37: 1.084
- O20-H38: 0.966

angle: value (degrees)
- O1-N2-C3: 110.4
- N2-C3-C4: 118.7
- C3-C4-C5: 112.9
- C3-C4-C10: 110.1
- C5-C4-C10: 110.9
- C4-C5-C6: 108.7
- C5-C6-C7: 112.6
- C6-C7-S8: 117.6
- C6-C7-C9: 119.8
- S8-C7-C9: 65.9
- C7-S8-C9: 48.4
- S8-C9-C10: 119.6
- S8-C9-C7: 65.7
- C10-C9-C7: 121.5